Electron affinities of radicals, computed (gas phase, 298.15 K, ±1.9 kJ/mol)

radical: anion, electron affinity (kJ/mol)
CNC(=O)[CH]SC: CNC(=O)[CH-]SC, 162
O=C([CH]C1CC1)c1cccc(C2CC2)c1: O=C([CH-]C1CC1)c1cccc(C2CC2)c1, 182
C[N]C(=O)CSC: C[N-]C(=O)CSC, 269
FCC1=CC(Br)=N[N]1: FCc1cc(Br)n[n-]1, 336
N#CC([O])(CF)CBr: N#CC([O-])(CF)CBr, 351